Conformers, calculated (isolated molecules, atoms numbered as in the SMILES, hydrogens last, from a machine-learned potential, ±0.004 eV)

O/N=C/[C@@H]1CO[C@H]1Cl

conformer  shape                                 relative energy (eV)
1          H9-O1-N2-C3 -180°; N2-C3-C4-C5 -134°  0.000
2          H9-O1-N2-C3 -180°; N2-C3-C4-C5 -11°   0.004
3          H9-O1-N2-C3 -180°; N2-C3-C4-C5 102°   0.013

O/N=C\[C@@H]1CO[C@@H]1Cl

conformer  shape                                relative energy (eV)
1          H9-O1-N2-C3 179°; N2-C3-C4-C5 -60°   0.000
2          H9-O1-N2-C3 -179°; N2-C3-C4-C5 178°  0.038

O/N=C\[C@@H]1CO[C@H]1Cl

conformer  shape                                relative energy (eV)
1          H9-O1-N2-C3 -180°; N2-C3-C4-C5 -66°  0.000
2          H9-O1-N2-C3 179°; N2-C3-C4-C5 165°   0.008
3          H9-O1-N2-C3 180°; N2-C3-C4-C5 51°    0.047